## Bond lengths and angles, computed (gas phase, atoms numbered as in the SMILES, hydrogens last)

### N[C@@](O)(C[C@H]1CO1)c1ccc(C(F)(F)F)cc1

bond	length (Å)
N1-C2	1.451
C2-O3	1.420
C2-C4	1.539
C4-C5	1.502
C5-C6	1.460
C6-O7	1.433
C2-C8	1.517
C8:C9	1.396
C9:C10	1.387
C10:C11	1.392
C11-C12	1.498
C12-F13	1.342
C12-F14	1.339
C12-F15	1.337
C11:C16	1.388
C16:C17	1.391
O7-C5	1.446
C17:C8	1.392

angle	value (degrees)
N1-C2-O3	113.3
N1-C2-C4	108.9
N1-C2-C8	108.8
O3-C2-C4	109.3
O3-C2-C8	107.2
C4-C2-C8	109.4
C2-C4-C5	112.4
C4-C5-C6	122.2
C4-C5-O7	115.5
C6-C5-O7	59.1
C5-C6-O7	60.0
C6-O7-C5	60.9
C2-C8-C9	119.7
C2-C8-C17	121.0

### N[C@@](O)(C[C@H]1CO1)c1ccc(F)cc1

bond	length (Å)
N1-C2	1.451
C2-O3	1.421
C2-C4	1.539
C4-C5	1.502
C5-C6	1.460
C6-O7	1.433
C2-C8	1.517
C8:C9	1.392
C9:C10	1.392
C10:C11	1.381
C11-F12	1.345
C11:C13	1.383
C13:C14	1.389
O7-C5	1.447
C14:C8	1.396

angle	value (degrees)
N1-C2-O3	113.1
N1-C2-C4	108.8
N1-C2-C8	108.8
O3-C2-C4	109.1
O3-C2-C8	107.2
C4-C2-C8	109.7
C2-C4-C5	112.6
C4-C5-C6	122.1
C4-C5-O7	115.7
C6-C5-O7	59.1
C5-C6-O7	60.0
C6-O7-C5	60.9
C2-C8-C9	121.0
C2-C8-C14	119.8

### N[C@@](O)(CCC(=O)O)c1ccc(Cl)cc1

bond	length (Å)
N1-C2	1.443
C2-O3	1.430
C2-C4	1.528
C4-C5	1.516
C5-C6	1.501
C6=O7	1.203
C6-O8	1.350
C2-C9	1.522
C9:C10	1.396
C10:C11	1.389
C11:C12	1.389
C12-Cl13	1.731
C12:C14	1.387
C14:C15	1.391
C15:C9	1.393

angle	value (degrees)
N1-C2-O3	113.1
N1-C2-C4	107.8
N1-C2-C9	108.7
O3-C2-C4	104.9
O3-C2-C9	110.7
C4-C2-C9	111.6
C2-C4-C5	113.3
C4-C5-C6	112.0
C5-C6-O7	126.2
C5-C6-O8	111.4
O7-C6-O8	122.4
C2-C9-C10	120.1
C2-C9-C15	121.0
C10-C9-C15	118.8

### N[C@@](O)(CCCl)B(O)O

bond	length (Å)
N1-C2	1.451
C2-O3	1.436
C2-C4	1.534
C4-C5	1.513
C5-Cl6	1.787
C2-B7	1.595
B7-O8	1.353
B7-O9	1.361

angle	value (degrees)
N1-C2-O3	111.0
N1-C2-C4	106.7
N1-C2-B7	107.5
O3-C2-C4	108.4
O3-C2-B7	111.7
C4-C2-B7	111.5
C2-C4-C5	112.8
C4-C5-Cl6	110.3
C2-B7-O8	120.8
C2-B7-O9	118.0
O8-B7-O9	121.2

### N[C@@](O)(CCCl)c1ccccc1

bond	length (Å)
N1-C2	1.443
C2-O3	1.429
C2-C4	1.530
C4-C5	1.512
C5-Cl6	1.789
C2-C7	1.522
C7:C8	1.394
C8:C9	1.392
C9:C10	1.389
C10:C11	1.391
C11:C12	1.390
C12:C7	1.396

angle	value (degrees)
N1-C2-O3	113.1
N1-C2-C4	107.6
N1-C2-C7	108.8
O3-C2-C4	104.8
O3-C2-C7	110.9
C4-C2-C7	111.6
C2-C4-C5	113.1
C4-C5-Cl6	110.0
C2-C7-C8	121.0
C2-C7-C12	120.0
C8-C7-C12	119.0
C7-C8-C9	120.5
C8-C9-C10	120.2
C9-C10-C11	119.6

### N[C@@](O)(CCCl)c1ccco1

bond	length (Å)
N1-C2	1.453
C2-O3	1.413
C2-C4	1.531
C4-C5	1.513
C5-Cl6	1.787
C2-C7	1.500
C7:C8	1.355
C8:C9	1.435
C9:C10	1.353
C10:O11	1.363
O11:C7	1.363

angle	value (degrees)
N1-C2-O3	107.9
N1-C2-C4	108.1
N1-C2-C7	113.8
O3-C2-C4	111.1
O3-C2-C7	105.0
C4-C2-C7	111.0
C2-C4-C5	111.7
C4-C5-Cl6	110.3
C2-C7-C8	133.7
C2-C7-O11	115.7
C8-C7-O11	110.6
C7-C8-C9	106.0
C8-C9-C10	106.2
C9-C10-O11	110.5